Calculated isomers (gas phase, 298.15 K, ±1.7 kJ/mol)

C9H9NO2

| isomer | ΔH relative to the lowest isomer listed (kJ/mol) |
| --- | --- |
| C=Cc1cccnc1C(=O)OC | 47 |
| O=C(O)c1ncccc1C1CC1 | 17 |
| O=C(O)c1cc(C2CC2)ccn1 | 0 |

C12H17F3O3

| isomer | ΔH relative to the lowest isomer listed (kJ/mol) |
| --- | --- |
| O=C(OCOC(F)(F)F)[C@@]12CCCC[C@H]1CCC2 | 12 |
| O=C(OCOC(F)(F)F)[C@@]12CCCC[C@@H]1CCC2 | 0 |